Enthalpies of isomers, calculated (gas phase, 298.15 K):

C7H10O5S (±0.2 kcal/mol)

{"isomer": "CS(=O)(=O)[C@@H]1COC(=O)[C@H]1[C@@H]1CO1", "delta_h_relative_to_the_lowest_isomer_listed_kcal_per_mol": 0.0}
{"isomer": "CS(=O)(=O)[C@@H]1COC(=O)[C@H]1[C@H]1CO1", "delta_h_relative_to_the_lowest_isomer_listed_kcal_per_mol": 0.5}
{"isomer": "CS(=O)(=O)[C@@H]1COC(=O)[C@@H]1[C@H]1CO1", "delta_h_relative_to_the_lowest_isomer_listed_kcal_per_mol": 2.9}
{"isomer": "CS(=O)(=O)[C@@H]1COC(=O)[C@@H]1[C@@H]1CO1", "delta_h_relative_to_the_lowest_isomer_listed_kcal_per_mol": 3.3}

C12H16N2O2 (±0.3 kcal/mol)

{"isomer": "CO/C(Cc1ccc(N)cc1)=N/CC(C)=O", "delta_h_relative_to_the_lowest_isomer_listed_kcal_per_mol": 0.0}
{"isomer": "CO/C(Cc1ccc(N)cc1)=N\\CC(C)=O", "delta_h_relative_to_the_lowest_isomer_listed_kcal_per_mol": 4.4}

C9H17N (±0.2 kcal/mol)

{"isomer": "C1C[C@@H]2CCNCC[C@H]2C1", "delta_h_relative_to_the_lowest_isomer_listed_kcal_per_mol": 0.0}
{"isomer": "C1C[C@@H]2CCNCC[C@@H]2C1", "delta_h_relative_to_the_lowest_isomer_listed_kcal_per_mol": 1.5}

C9H9FN2 (±0.5 kcal/mol)

{"isomer": "N#C[C@@H](CN)c1ccc(F)cc1", "delta_h_relative_to_the_lowest_isomer_listed_kcal_per_mol": 0.0}
{"isomer": "N#C[C@@H](CF)Cc1ccncc1", "delta_h_relative_to_the_lowest_isomer_listed_kcal_per_mol": 3.7}
{"isomer": "Nc1ccc(/N=C/C=C/F)cc1", "delta_h_relative_to_the_lowest_isomer_listed_kcal_per_mol": 15.1}